**Reaction enthalpies from bond strengths, calculated (gas phase, 298.15 K, bond dissociation enthalpies in kcal/mol, machine-learned potential, ±0.5 kcal/mol)**

C=C(C)C(Cl)CO + O (water) → C=C(C)C(O)CO + Cl (hydrogen chloride); broken C-Cl in C=C(C)C(Cl)CO 74.5, O-H in O (water) 118.6; formed C-O in C=C(C)C(O)CO 85.5, Cl-H in Cl (hydrogen chloride) 103.0; ΔH 193.1 - 188.5 = 4.6 kcal/mol

C=CCC(Cl)CO + OO (hydrogen peroxide) → O (water) + C=CC(O)C(Cl)CO; broken H-C in C=CCC(Cl)CO 85.9, O-O in OO (hydrogen peroxide) 50.1; formed H-O in O (water) 118.6, C-O in C=CC(O)C(Cl)CO 81.1; ΔH 136.0 - 199.7 = -63.7 kcal/mol